Computed bonds broken and formed (isolated molecules, 298.15 K, bond dissociation enthalpies in kJ/mol, from a machine-learned potential, ±2 kJ/mol):

Cc1csc(N)n1 + chlorine (ClCl) -> Nc1nc(Cl)cs1 + chloromethane (CCl)
Broken: C-C in Cc1csc(N)n1 446.8, Cl-Cl in chlorine (ClCl) 242.0
Formed: C-Cl in Nc1nc(Cl)cs1 406.0, C-Cl in chloromethane (CCl) 349.7
ΔH = 688.8 - 755.7 = -66.9 kJ/mol

CSCC(=O)c1cccc(C2CC2)c1 + methane (C) -> CSCC(C)=O + cyclopropylbenzene (c1ccc(C2CC2)cc1)
Broken: C-C in CSCC(=O)c1cccc(C2CC2)c1 412.8, C-H in methane (C) 438.0
Formed: C-C in CSCC(C)=O 356.8, C-H in cyclopropylbenzene (c1ccc(C2CC2)cc1) 470.3
ΔH = 850.8 - 827.1 = 23.7 kJ/mol

CC(O)c1ccc(C#N)cc1 + hydrogen peroxide (OO) -> water (O) + CC(O)(O)c1ccc(C#N)cc1
Broken: H-C in CC(O)c1ccc(C#N)cc1 341.2, O-O in hydrogen peroxide (OO) 209.5
Formed: H-O in water (O) 496.4, C-O in CC(O)(O)c1ccc(C#N)cc1 363.8
ΔH = 550.7 - 860.2 = -309.5 kJ/mol

C=Cc1cccnc1F + hydrogen ([H][H]) -> ethylene (C=C) + 2-fluoropyridine (Fc1ccccn1)
Broken: C-C in C=Cc1cccnc1F 492.5, H-H in hydrogen ([H][H]) 435.4
Formed: C-H in ethylene (C=C) 462.1, C-H in 2-fluoropyridine (Fc1ccccn1) 481.1
ΔH = 927.9 - 943.2 = -15.3 kJ/mol